Calculated acidities of NC(=O)c1nc(O)co1 (isolated molecules, 298.15 K, machine-learned potential, ±2 kJ/mol)

ion formed: atom; deprotonation enthalpy (kJ/mol)
- NC(=O)c1nc([O-])co1: O; 1420.2
- [NH-]C(=O)c1nc(O)co1: N; 1476.4